Enthalpies of isomers (calculated, gas phase, 298.15 K):

C14H25NO3 (±0.3 kcal/mol):

{"isomer": "CC(C)[C@@]12CC[C@@H]([C@H](CO)C(=O)O)C[C@@H]1CNC2", "enthalpy_above_the_lowest_of_these_kcal_per_mol": 1.2}
{"isomer": "CC(C)[C@@]12CC[C@@H]([C@@H](CO)C(=O)O)C[C@@H]1CNC2", "enthalpy_above_the_lowest_of_these_kcal_per_mol": 0.0}
{"isomer": "CC(C)[C@@]12CC[C@H]([C@@H](CO)C(=O)O)C[C@@H]1CNC2", "enthalpy_above_the_lowest_of_these_kcal_per_mol": 0.4}
{"isomer": "CC(C)[C@@]12CC[C@H]([C@@H](CO)C(=O)O)C[C@H]1CNC2", "enthalpy_above_the_lowest_of_these_kcal_per_mol": 8.9}

C6H10F2O (±0.19 kcal/mol):

{"isomer": "OCC/C=C\\CC(F)F", "enthalpy_above_the_lowest_of_these_kcal_per_mol": 0.4}
{"isomer": "OCC/C=C/CC(F)F", "enthalpy_above_the_lowest_of_these_kcal_per_mol": 0.0}

C15H20F3NO2S (±0.3 kcal/mol):

{"isomer": "N[C@@H]([C@@H]1CCSc2c(CCO)ccc(CCO)c21)C(F)(F)F", "enthalpy_above_the_lowest_of_these_kcal_per_mol": 0.0}
{"isomer": "N[C@@H]([C@H]1CCSc2c(CCO)ccc(CCO)c21)C(F)(F)F", "enthalpy_above_the_lowest_of_these_kcal_per_mol": 2.0}

C9H13FN2S (±0.6 kcal/mol):

{"isomer": "CC(C)[C@@H]1C[C@](N)(F)c2sncc21", "enthalpy_above_the_lowest_of_these_kcal_per_mol": 0.0}
{"isomer": "C=C(NC(C)(C)C)c1cc(F)sn1", "enthalpy_above_the_lowest_of_these_kcal_per_mol": 21.6}

C9H13NO3 (±0.6 kcal/mol):

{"isomer": "C=C/C=C(\\C(=O)C(C)(C)C)[N+](=O)[O-]", "enthalpy_above_the_lowest_of_these_kcal_per_mol": 91.3}
{"isomer": "C=C[C@@H](OC(=O)CC1CC1)C(N)=O", "enthalpy_above_the_lowest_of_these_kcal_per_mol": 21.9}
{"isomer": "CC(=O)C[C@@H]1NC(=O)[C@H]1CC(C)=O", "enthalpy_above_the_lowest_of_these_kcal_per_mol": 5.7}
{"isomer": "C=C[C@@H](COC)OC(=O)CCC#N", "enthalpy_above_the_lowest_of_these_kcal_per_mol": 32.0}
{"isomer": "NC(=O)[C@@H]1C(=O)OC[C@H]1C1CCC1", "enthalpy_above_the_lowest_of_these_kcal_per_mol": 0.0}
{"isomer": "CC#CC[C@@H](C)OC(=O)CC(N)=O", "enthalpy_above_the_lowest_of_these_kcal_per_mol": 16.6}
{"isomer": "COC(=O)c1cc(C(C)(C)C)on1", "enthalpy_above_the_lowest_of_these_kcal_per_mol": 29.1}
{"isomer": "COC(=O)c1coc(C(C)(C)C)n1", "enthalpy_above_the_lowest_of_these_kcal_per_mol": 3.6}
{"isomer": "CC(=O)CC[C@@H](C)OC(=O)CC#N", "enthalpy_above_the_lowest_of_these_kcal_per_mol": 0.1}
{"isomer": "C#CCC[C@@H](C)OC(=O)CC(N)=O", "enthalpy_above_the_lowest_of_these_kcal_per_mol": 19.8}
{"isomer": "CC(=O)Oc1coc(C(C)(C)C)n1", "enthalpy_above_the_lowest_of_these_kcal_per_mol": 2.2}
{"isomer": "CC(C)[C@@H](Nc1ccco1)C(=O)O", "enthalpy_above_the_lowest_of_these_kcal_per_mol": 8.5}

C8H11NO2 (±0.2 kcal/mol):

{"isomer": "C#CCC[C@@H](O)[C@H](O)CC#N", "enthalpy_above_the_lowest_of_these_kcal_per_mol": 0.0}
{"isomer": "C#CCC[C@@H](O)[C@@H](O)CC#N", "enthalpy_above_the_lowest_of_these_kcal_per_mol": 1.0}

C14H21NOS (±0.3 kcal/mol):

{"isomer": "O[C@@H](c1cnsc1)[C@@H]1CCCC[C@@H]2CCC[C@@H]21", "enthalpy_above_the_lowest_of_these_kcal_per_mol": 3.9}
{"isomer": "O[C@@H](c1cnsc1)[C@@H]1CCCC[C@H]2CCC[C@@H]21", "enthalpy_above_the_lowest_of_these_kcal_per_mol": 2.8}
{"isomer": "O[C@@H](c1cnsc1)[C@@H]1CCCC[C@H]2CCC[C@H]21", "enthalpy_above_the_lowest_of_these_kcal_per_mol": 0.0}
{"isomer": "O[C@@H](c1cnsc1)[C@@H]1CCCC[C@@H]2CCC[C@H]21", "enthalpy_above_the_lowest_of_these_kcal_per_mol": 0.5}

C12H22N8O4 (±0.3 kcal/mol):

{"isomer": "CO[C@@H]1CCC[C@H]2[C@@H]1[N@@]2[C@H](O)NN[C@](O)(Cc1nnn[nH]1)C(N)=O", "enthalpy_above_the_lowest_of_these_kcal_per_mol": 5.7}
{"isomer": "CO[C@@H]1CCC[C@@H]2[C@H]1[N@@]2[C@H](O)NN[C@@](O)(Cc1nnn[nH]1)C(N)=O", "enthalpy_above_the_lowest_of_these_kcal_per_mol": 3.9}
{"isomer": "CO[C@@H]1CCC[C@@H]2[C@H]1[N@@]2[C@@H](O)NN[C@](O)(Cc1nnn[nH]1)C(N)=O", "enthalpy_above_the_lowest_of_these_kcal_per_mol": 0.0}
{"isomer": "CO[C@@H]1CCC[C@@H]2[C@H]1[N@@]2[C@H](O)NN[C@](O)(Cc1nnn[nH]1)C(N)=O", "enthalpy_above_the_lowest_of_these_kcal_per_mol": 4.9}